Bond dissociation enthalpies, computed (isolated molecules, 298.15 K, machine-learned potential, ±0.5 kcal/mol):

N#Cn1cnc(F)n1:

bond,radicals formed,bond dissociation enthalpy (kcal/mol)
C-N,[C]#N + FC1=N[N]C=N1,105.3
C-H,N#Cn1[c]nc(F)n1 + hydrogen atom ([H]),120.7
C-F,N#Cn1cn[c]n1 + fluorine atom ([F]),131.4

Oc1coc(Cl)n1:

bond,radicals formed,bond dissociation enthalpy (kcal/mol)
O-H,[O]c1coc(Cl)n1 + hydrogen atom ([H]),82.9
C-Cl,Oc1co[c]n1 + chlorine atom ([Cl]),99.6
C-O,hydroxyl radical ([OH]) + Clc1n[c]co1,118.2
C-H,Oc1[c]oc(Cl)n1 + hydrogen atom ([H]),122.8

C#CN1CCC(Br)CC1=O:

bond,radicals formed,bond dissociation enthalpy (kcal/mol)
C-Br,C#CN1CC[CH]CC1=O + bromine atom ([Br]),69.7
C-H,C#CN1CCC(Br)[CH]C1=O + hydrogen atom ([H]),92.0
C-H,C#CN1[CH]CC(Br)CC1=O + hydrogen atom ([H]),93.8
C-H,C#CN1CC[C](Br)CC1=O + hydrogen atom ([H]),97.7
C-H,C#CN1C[CH]C(Br)CC1=O + hydrogen atom ([H]),99.1
C-N,[C]#C + O=C1CC(Br)CC[N]1,121.7
C-H,[C]#CN1CCC(Br)CC1=O + hydrogen atom ([H]),124.2

CC(C)(C)CNC(=O)CBr:

bond,radicals formed,bond dissociation enthalpy (kcal/mol)
C-Br,[CH2]C(=O)NCC(C)(C)C + bromine atom ([Br]),67.0
C-C,tert-butyl radical (C[C](C)C) + [CH2]NC(=O)CBr,82.0
C-C,CC(C)(C)CN[C]=O + [CH2]Br,87.0
C-C,methyl radical ([CH3]) + C[C](C)CNC(=O)CBr,88.8
C-H,CC(C)(C)CNC(=O)[CH]Br + hydrogen atom ([H]),94.5
C-H,CC(C)(C)[CH]NC(=O)CBr + hydrogen atom ([H]),94.7
C-N,CC(C)(C)C[NH] + O=[C]CBr,98.1
C-N,[CH2]C(C)(C)C + [NH]C(=O)CBr,100.3
C-H,[CH2]C(C)(C)CNC(=O)CBr + hydrogen atom ([H]),102.2
N-H,CC(C)(C)C[N]C(=O)CBr + hydrogen atom ([H]),109.0

CC(C)(C)C1CCN(c2ccccc2)CC1:

bond,radicals formed,bond dissociation enthalpy (kcal/mol)
C-C,tert-butyl radical (C[C](C)C) + [CH]1CCN(c2ccccc2)CC1,83.9
C-C,methyl radical ([CH3]) + C[C](C)C1CCN(c2ccccc2)CC1,85.8
C-H,CC(C)(C)C1C[CH]N(c2ccccc2)CC1 + hydrogen atom ([H]),90.4
C-N,CC(C)(C)C1CC[N]CC1 + phenyl radical ([c]1ccccc1),95.7
C-H,CC(C)(C)[C]1CCN(c2ccccc2)CC1 + hydrogen atom ([H]),97.6
C-H,CC(C)(C)C1[CH]CN(c2ccccc2)CC1 + hydrogen atom ([H]),99.9
C-H,[CH2]C(C)(C)C1CCN(c2ccccc2)CC1 + hydrogen atom ([H]),101.6
C-H,CC(C)(C)C1CCN(c2[c]cccc2)CC1 + hydrogen atom ([H]),111.3
C-H,CC(C)(C)C1CCN(c2c[c]ccc2)CC1 + hydrogen atom ([H]),112.0
C-H,CC(C)(C)C1CCN(c2cc[c]cc2)CC1 + hydrogen atom ([H]),113.3

CSc1cocc1C:

bond,radicals formed,bond dissociation enthalpy (kcal/mol)
C-S,methyl radical ([CH3]) + Cc1cocc1[S],63.7
C-H,[CH2]c1cocc1SC + hydrogen atom ([H]),90.2
C-S,C[S] + Cc1[c]coc1,92.8
C-H,[CH2]Sc1cocc1C + hydrogen atom ([H]),94.5
C-C,CSc1[c]coc1 + methyl radical ([CH3]),111.6
C-H,CSc1co[c]c1C + hydrogen atom ([H]),119.0
C-H,CSc1[c]occ1C + hydrogen atom ([H]),119.9

O=C(O)C1CC(F)CCC1=O:

bond,radicals formed,bond dissociation enthalpy (kcal/mol)
C-C,O=[C]O + O=C1[CH]CC(F)CC1,82.7
C-H,O=C(O)[C]1CC(F)CCC1=O + hydrogen atom ([H]),86.4
C-H,O=C(O)C1CC(F)C[CH]C1=O + hydrogen atom ([H]),91.9
C-H,O=C(O)C1CC(F)[CH]CC1=O + hydrogen atom ([H]),100.0
C-H,O=C(O)C1[CH]C(F)CCC1=O + hydrogen atom ([H]),100.3
C-H,O=C(O)C1C[C](F)CCC1=O + hydrogen atom ([H]),100.4
C-O,O=[C]C1CC(F)CCC1=O + hydroxyl radical ([OH]),110.4
O-H,[O]C(=O)C1CC(F)CCC1=O + hydrogen atom ([H]),110.9
C-F,O=C(O)C1C[CH]CCC1=O + fluorine atom ([F]),114.9

N#Cc1cnc(C=O)nc1:

bond,radicals formed,bond dissociation enthalpy (kcal/mol)
C-H,N#Cc1cnc([C]=O)nc1 + hydrogen atom ([H]),91.0
C-C,N#Cc1cn[c]nc1 + formyl radical ([CH]=O),91.1
C-H,N#Cc1[c]nc(C=O)nc1 + hydrogen atom ([H]),108.2
C-C,[C]#N + O=Cc1nc[c]cn1,131.6